**Computed vibrations (gas phase, harmonic)**

**C=C(C)/C=C\C(=O)Cc1ccco1, C11H12O2**

Frequencies (harmonic, cm-1): 14, 28, 46, 65, 93, 167, 214, 247, 272, 308, 315, 374, 436, 469, 499, 610, 626, 644, 684, 741, 746, 764, 774, 815, 838, 862, 880, 900, 923, 938, 963, 995, 1004, 1030, 1050, 1071, 1090, 1121, 1180, 1220, 1241, 1242, 1288, 1318, 1348, 1408, 1426, 1436, 1455, 1468, 1488, 1506, 1547, 1639, 1641, 1673, 1746, 3042, 3054, 3114, 3134, 3141, 3144, 3146, 3164, 3237, 3257, 3268, 3294
Zero-point energy: 127.1 kcal/mol
Entropy at 298.15 K (vibrations below 60 cm^-1 counted as 60): 470.9 J/(mol K)
Rotational constants (GHz): 1.280, 0.497, 0.444

**C=C(C)CC(=O)/C=C/C, C8H12O**

Frequencies (harmonic, cm-1): 22, 60, 67, 138, 172, 190, 198, 208, 351, 388, 406, 412, 488, 596, 676, 747, 803, 868, 873, 916, 944, 967, 997, 999, 1038, 1071, 1076, 1120, 1154, 1229, 1287, 1318, 1323, 1350, 1416, 1420, 1450, 1471, 1489, 1490, 1495, 1500, 1688, 1702, 1752, 3033, 3036, 3048, 3094, 3099, 3111, 3127, 3132, 3143, 3160, 3170, 3232
Zero-point energy: 112.5 kcal/mol
Entropy at 298.15 K (vibrations below 60 cm^-1 counted as 60): 427.7 J/(mol K)
Rotational constants (GHz): 2.489, 0.909, 0.779

**C=C(C)CC(=O)/C=C\C, C8H12O**

Frequencies (harmonic, cm-1): 26, 37, 66, 86, 146, 178, 229, 294, 358, 368, 412, 468, 495, 622, 680, 732, 792, 843, 869, 915, 939, 954, 994, 1004, 1037, 1072, 1073, 1120, 1131, 1232, 1275, 1292, 1318, 1405, 1420, 1450, 1455, 1475, 1484, 1489, 1499, 1501, 1677, 1700, 1743, 3035, 3038, 3052, 3094, 3098, 3115, 3132, 3138, 3143, 3176, 3182, 3232
Zero-point energy: 112.6 kcal/mol
Entropy at 298.15 K (vibrations below 60 cm^-1 counted as 60): 428.2 J/(mol K)
Rotational constants (GHz): 3.190, 0.885, 0.790

**C=C(C)CC(=O)/C=C/C(F)(F)F, C8H9F3O**

Frequencies (harmonic, cm-1): 22, 23, 55, 96, 107, 125, 169, 184, 256, 304, 374, 394, 412, 449, 487, 552, 562, 597, 671, 691, 760, 834, 864, 896, 907, 924, 954, 995, 1003, 1037, 1074, 1126, 1174, 1187, 1230, 1286, 1302, 1318, 1332, 1348, 1422, 1452, 1475, 1490, 1501, 1701, 1711, 1763, 3033, 3053, 3094, 3118, 3134, 3144, 3200, 3204, 3234
Zero-point energy: 98.4 kcal/mol
Entropy at 298.15 K (vibrations below 60 cm^-1 counted as 60): 470.5 J/(mol K)
Rotational constants (GHz): 1.675, 0.419, 0.384

**C=C(C)CC(=O)/C=C\C(F)(F)F, C8H9F3O**

Frequencies (harmonic, cm-1): 22, 36, 57, 70, 112, 144, 182, 198, 256, 342, 376, 413, 437, 475, 490, 520, 550, 610, 674, 700, 753, 778, 814, 847, 890, 923, 954, 990, 994, 1044, 1075, 1127, 1172, 1178, 1232, 1247, 1302, 1313, 1326, 1420, 1428, 1453, 1477, 1489, 1503, 1701, 1706, 1758, 3034, 3072, 3097, 3133, 3143, 3144, 3179, 3208, 3234
Zero-point energy: 98.4 kcal/mol
Entropy at 298.15 K (vibrations below 60 cm^-1 counted as 60): 467.3 J/(mol K)
Rotational constants (GHz): 1.720, 0.541, 0.482

**C=C(C)CC(=O)/C=C\CC(=O)O, C9H12O3**

Frequencies (harmonic, cm-1): 22, 33, 59, 91, 148, 149, 170, 181, 208, 313, 364, 378, 416, 461, 479, 500, 591, 632, 686, 728, 778, 793, 846, 851, 872, 910, 924, 950, 972, 994, 1016, 1042, 1046, 1073, 1139, 1173, 1240, 1259, 1296, 1304, 1308, 1316, 1422, 1434, 1446, 1453, 1475, 1490, 1491, 1500, 1658, 1700, 1721, 1837, 3036, 3057, 3078, 3097, 3120, 3136, 3145, 3146, 3168, 3189, 3235, 3499
Zero-point energy: 123.3 kcal/mol
Entropy at 298.15 K (vibrations below 60 cm^-1 counted as 60): 467.9 J/(mol K)
Rotational constants (GHz): 2.050, 0.446, 0.415